## Reaction energies (calculated, gas phase, 298.15 K, machine-learned potential, ±0.7 kcal/mol)

{"reaction": "C1=CC(c2ccncc2)CC1 + ClCl → Clc1cnccc1C1C=CCC1 + Cl", "type": "chlorination of the aromatic ring", "delta_h_kcal_per_mol": -29.0, "gibbs_energy_of_reaction_kcal_per_mol": -28.2}